Tautomers (computed, gas phase, 298.15 K, from a machine-learned potential, ±0.6 kcal/mol):

tautomer A: tautomer B, ΔH (A to B) (kcal/mol), ΔG (A to B) (kcal/mol)
Cc1nc(C(O)C2CCCCC2)c2nc[nH]c2c1C(F)F: Cc1nc(C(O)C2CCCCC2)c2[nH]cnc2c1C(F)F, 0.8, 0.7
Cc1[nH]c(C(O)C2CCCCC2)c2ncnc-2c1C(F)F: Cc1nc(C(O)C2CCCCC2)c2[nH]cnc2c1C(F)F, -7.2, -6.9
C=C1NC(C(O)C2CCCCC2)=c2nc[nH]c2=C1C(F)F: Cc1nc(C(O)C2CCCCC2)c2[nH]cnc2c1C(F)F, -27.1, -27.5
Cc1nc(CC(C)C(=N)O)c(CO)[nH]1: Cc1nc(CC(C)C(N)=O)c(CO)[nH]1, -15.5, -15.2
CC(Cc1nc(C)[nH]c1CO)=C(N)O: Cc1nc(CC(C)C(N)=O)c(CO)[nH]1, -24.7, -23.7
C=C1NC(CO)=C(CC(C)C(=N)O)N1: Cc1nc(CC(C)C(N)=O)c(CO)[nH]1, -41.4, -41.8
C=C1NC(CO)=C(CC(C)=C(N)O)N1: Cc1nc(CC(C)C(N)=O)c(CO)[nH]1, -55.6, -54.9
CC1=C(NCc2cccnc2)NC(=CCO)N1: Cc1nc(CCO)[nH]c1NCc1cccnc1, -27.0, -26.2
Cc1[nH]c(CCO)nc1NCc1cccnc1: Cc1nc(CCO)[nH]c1NCc1cccnc1, 0.9, 1.0
CC1NC(=CCO)N=CC1=N: Cc1nc(CCO)ncc1N, -35.5, -35.0
CC1=NC(=CCO)NCC1=N: Cc1nc(CCO)ncc1N, -33.8, -33.2
C=C1NC(CCO)=NC=C1N: Cc1nc(CCO)ncc1N, -16.7, -17.0
C=C1N=C(CCO)NCC1=N: Cc1nc(CCO)ncc1N, -25.2, -25.2